**Reaction energies (computed, isolated molecules, 298.15 K, ±1.8 to 4 kJ/mol)**

reaction: type, ΔH (kJ/mol)
- CC(=O)c1ccc(C#N)cc1 + ClCl (chlorine) → N#Cc1ccc(C(=O)CCl)cc1 + Cl (hydrogen chloride): chlorination of a saturated carbon, -99
- CC(=O)c1ccc(C#N)cc1 + O (water) → CC(=O)c1ccc(C(N)=O)cc1: addition of water to the C≡N bond, -76
- NNc1coc(Br)n1 + ClCl (chlorine) → NNc1nc(Br)oc1Cl + Cl (hydrogen chloride): chlorination of the aromatic ring, -100
- OC1(F)CCC1 + ClCl (chlorine) → OC1(F)CC(Cl)C1 + Cl (hydrogen chloride): chlorination of a saturated carbon, -126
- OC1(F)CCC1 + [H][H] (hydrogen) → CCCC(O)F: opening of the four-membered ring with hydrogen, -128
- CC(=O)c1ccc2ccc([N+](=O)[O-])cc2n1 + C#N (hydrogen cyanide) → CC(O)(C#N)c1ccc2ccc([N+](=O)[O-])cc2n1: addition of hydrogen cyanide to the carbonyl group, -41
- CC(=O)c1ccc2ccc([N+](=O)[O-])cc2n1 + O[N+](=O)[O-] (nitric acid) → CC(=O)c1ccc2c([N+](=O)[O-])cc([N+](=O)[O-])cc2n1 + O (water): nitration of the aromatic ring with nitric acid, -98
- CC(C)c1nc(Cl)c[nH]1 + O[N+](=O)[O-] (nitric acid) → CC(C)c1nc(Cl)c([N+](=O)[O-])[nH]1 + O (water): nitration of the aromatic ring with nitric acid, -112
- CC(C)c1nc(Cl)c[nH]1 + ClCl (chlorine) → CC(C)(Cl)c1nc(Cl)c[nH]1 + Cl (hydrogen chloride): chlorination of a saturated carbon, -137
- C=Cc1cc(NC(C)=O)nc(C)n1 + ClCl (chlorine) → C=Cc1cc(NC(C)=O)nc(CCl)n1 + Cl (hydrogen chloride): chlorination of a saturated carbon, -107
- C=Cc1cc(NC(C)=O)nc(C)n1 + O (water) → CC(=O)Nc1cc(CCO)nc(C)n1: addition of water to the C=C bond, -40
- CC(=O)OCNCCN + C (methane) → CCN (ethylamine) + CNCOC(C)=O: exchange of groups with methane, 21
- CC(=O)OCNCCN + O (water) → CC(=O)O (acetic acid) + NCCNCO: hydrolysis of the C(=O)-O bond, 10
- CC(=O)CC(C)(C)C(C)C + ClCl (chlorine) → CC(=O)CC(C)(C)C(C)(C)Cl + Cl (hydrogen chloride): chlorination of a saturated carbon, -134
- CC(=O)CC(C)(C)C(C)C + C (methane) → CC=O (acetaldehyde) + CCC(C)(C)C(C)C: exchange of groups with methane, 40
- CC(=O)Oc1cnc(OC(C)=O)cn1 + C (methane) → CC (ethane) + CC(=O)Oc1cnc(OC=O)cn1: exchange of groups with methane, 46
- CC(=O)Oc1cnc(OC(C)=O)cn1 + ClCl (chlorine) → CC(=O)Oc1cnc(OC(=O)CCl)cn1 + Cl (hydrogen chloride): chlorination of a saturated carbon, -93
- C=CC(Cl)OCC=Cc1ccc(F)cc1 + [H][H] (hydrogen) → CCC(Cl)OCC=Cc1ccc(F)cc1: hydrogenation of the C=C bond, -133
- C=CC(Cl)OCC=Cc1ccc(F)cc1 + C=CC=C (1,3-butadiene) → C=CC(Cl)OCC1CC=CCC1c1ccc(F)cc1: Diels-Alder reaction with 1,3-butadiene, -158
- S=C=NCCc1ccccc1 + ClCl (chlorine) → S=C=NCCc1ccccc1Cl + Cl (hydrogen chloride): chlorination of the aromatic ring, -127
- S=C=NCCc1ccccc1 + ClCl (chlorine) → S=C=NC(Cl)Cc1ccccc1 + Cl (hydrogen chloride): chlorination of a saturated carbon, -118